Geometry (calculated, gas phase, Å, at the energy minimum):

N#C/C=C/C=C/C=C\Br, C7H6BrN

15
C7H6BrN
N 0.256 -4.629 1.933
C 0.098 -3.485 1.839
C -0.101 -2.077 1.744
C 0.077 -1.404 0.591
C -0.121 0.019 0.477
C 0.058 0.691 -0.678
C -0.142 2.115 -0.790
C 0.015 2.853 -1.896
Br 0.544 2.156 -3.559
H -0.404 -1.567 2.648
H 0.381 -1.945 -0.297
H -0.426 0.554 1.370
H 0.364 0.153 -1.567
H -0.450 2.647 0.103
H -0.151 3.918 -1.919

Rotational constants (GHz): 3.903, 0.279, 0.261

N#C/C=C/C=C\C=C/Br, C7H6BrN

15
C7H6BrN
N 2.426 -3.403 -2.091
C 1.579 -2.616 -2.010
C 0.532 -1.652 -1.928
C 0.374 -0.860 -0.850
C -0.681 0.121 -0.765
C -0.902 0.956 0.275
C -0.121 1.014 1.489
C -0.337 1.847 2.515
Br -1.716 3.122 2.570
H -0.133 -1.582 -2.777
H 1.066 -0.968 -0.026
H -1.346 0.184 -1.618
H -1.730 1.648 0.204
H 0.715 0.337 1.610
H 0.273 1.853 3.403

Rotational constants (GHz): 6.814, 0.270, 0.260

N#C/C=C/C=C/C=C/C(=O)O, C8H7NO2

18
C8H7NO2
N 0.328 -4.771 -3.587
C -0.073 -4.006 -2.815
C -0.583 -3.074 -1.864
C 0.114 -1.984 -1.490
C -0.379 -1.029 -0.530
C 0.327 0.056 -0.152
C -0.161 1.014 0.809
C 0.537 2.094 1.197
C -0.033 3.024 2.188
O -1.107 2.913 2.724
O 0.806 4.050 2.438
H -1.561 -3.282 -1.454
H 1.093 -1.808 -1.921
H -1.360 -1.203 -0.103
H 1.309 0.228 -0.580
H -1.141 0.855 1.243
H 1.520 2.315 0.806
H 0.364 4.608 3.090

Rotational constants (GHz): 7.783, 0.259, 0.251